Electron affinities of radicals (computed, isolated molecules, 298.15 K, ±0.5 kcal/mol)

| radical | anion | electron affinity (kcal/mol) |
| --- | --- | --- |
| O=C([CH]OC(F)(F)F)C(O)S | O=C([CH-]OC(F)(F)F)C(O)S | 64.5 |
| O=C(COC(F)(F)F)[C](O)S | O=C(COC(F)(F)F)[C-](O)S | 55.0 |
| O=C(COC(F)(F)F)C(O)[S] | O=C(COC(F)(F)F)C(O)[S-] | 72.0 |
| O=C(C[N+](=O)[O-])[C](O)C1CCC1 | O=C(C[N+](=O)[O-])[C-](O)C1CCC1 | 47.4 |
| [O]C(C(=O)C[N+](=O)[O-])C1CCC1 | O=C(C[N+](=O)[O-])C([O-])C1CCC1 | 71.0 |
| O=C([CH][SiH3])C(O)S | O=C([CH-][SiH3])C(O)S | 68.1 |
| O=C(C[SiH3])[C](O)S | O=C(C[SiH3])[C-](O)S | 47.6 |
| O=C(C[SiH3])C(O)[S] | O=C(C[SiH3])C(O)[S-] | 67.6 |
| O=C([CH]c1ccc(Cl)cc1)C(O)Br | O=C([CH-]c1ccc(Cl)cc1)C(O)Br | 68.2 |
| O=C(Cc1ccc(Cl)cc1)[C](O)Br | O=C(Cc1ccc(Cl)cc1)[C-](O)Br | 47.5 |
| O=C([CH]c1ccc([N+](=O)[O-])cc1)C(O)C1CC1 | O=C([CH-]c1ccc([N+](=O)[O-])cc1)C(O)C1CC1 | 72.5 |
| O=C(Cc1ccc([N+](=O)[O-])cc1)[C](O)C1CC1 | O=C(Cc1ccc([N+](=O)[O-])cc1)[C-](O)C1CC1 | 42.3 |
| [O]C(C(=O)Cc1ccc([N+](=O)[O-])cc1)C1CC1 | O=C(Cc1ccc([N+](=O)[O-])cc1)C([O-])C1CC1 | 72.4 |
| O=C([CH]c1ccccc1)C(O)S | O=C([CH-]c1ccccc1)C(O)S | 60.1 |
| O=C(Cc1ccccc1)[C](O)S | O=C(Cc1ccccc1)[C-](O)S | 46.9 |
| O=C(Cc1ccccc1)C(O)[S] | O=C(Cc1ccccc1)C(O)[S-] | 64.3 |
| [O]C(=O)CC(=O)C(O)CC(=O)O | O=C([O-])CC(=O)C(O)CC(=O)O | 104.6 |
| O=C(O)[CH]C(=O)C(O)CC(=O)O | O=C(O)[CH-]C(=O)C(O)CC(=O)O | 85.9 |
| O=C(O)C[C](O)C(=O)CC(=O)O | O=C(O)CC(=O)[C-](O)CC(=O)O | 52.4 |
| O=C(O)[CH]C(O)C(=O)CC(=O)O | O=C(O)[CH-]C(O)C(=O)CC(=O)O | 65.2 |
| [O]C(=O)CC(O)C(=O)CC(=O)O | O=C([O-])CC(O)C(=O)CC(=O)O | 96.9 |
| O=C(O)[CH]C(=O)C(O)Cl | O=C(O)[CH-]C(=O)C(O)Cl | 90.0 |